Conformers (computed, gas phase, atoms numbered as in the SMILES, hydrogens last, ±0.4 kJ/mol):

COCO[C@H]1CC[C@H]2[C@@H]1C[C@@H](Oc1ccccc1C)[C@@]2(C)C#N

conformer: shape | relative energy (kJ/mol)
1: C1-O2-C3-O4 -64°; O2-C3-O4-C5 -53°; C3-O4-C5-C6 -178°; C10-C11-O12-C13 -70°; C11-O12-C13-C14 -11° | 0.0
2: C1-O2-C3-O4 69°; O2-C3-O4-C5 76°; C3-O4-C5-C6 163°; C10-C11-O12-C13 -75°; C11-O12-C13-C14 -5° | 1.3
3: C1-O2-C3-O4 -67°; O2-C3-O4-C5 -74°; C3-O4-C5-C6 89°; C10-C11-O12-C13 -76°; C11-O12-C13-C14 0° | 5.6
4: C1-O2-C3-O4 65°; O2-C3-O4-C5 68°; C3-O4-C5-C6 83°; C10-C11-O12-C13 -149°; C11-O12-C13-C14 -10° | 12.8
5: C1-O2-C3-O4 67°; O2-C3-O4-C5 -167°; C3-O4-C5-C6 171°; C10-C11-O12-C13 -75°; C11-O12-C13-C14 -6° | 13.8

COCO[C@H]1CC[C@@H]2[C@H]1C[C@H](Oc1ccccc1C)[C@]2(C)C#N

1: C1-O2-C3-O4 -65°; O2-C3-O4-C5 -61°; C3-O4-C5-C6 -180°; C10-C11-O12-C13 77°; C11-O12-C13-C14 -2° | 0.0
2: C1-O2-C3-O4 -66°; O2-C3-O4-C5 -68°; C3-O4-C5-C6 167°; C10-C11-O12-C13 164°; C11-O12-C13-C14 -37° | 6.4
3: C1-O2-C3-O4 65°; O2-C3-O4-C5 64°; C3-O4-C5-C6 69°; C10-C11-O12-C13 162°; C11-O12-C13-C14 -40° | 7.2
4: C1-O2-C3-O4 -65°; O2-C3-O4-C5 -66°; C3-O4-C5-C6 170°; C10-C11-O12-C13 151°; C11-O12-C13-C14 -47° | 7.4
5: C1-O2-C3-O4 -67°; O2-C3-O4-C5 -69°; C3-O4-C5-C6 86°; C10-C11-O12-C13 50°; C11-O12-C13-C14 -106° | 11.5

N=C(CF)C[C@H]1CO1

1: N1-C2-C3-F4 -1°; N1-C2-C5-C6 -111°; C2-C5-C6-C7 -146° | 0.0
2: N1-C2-C3-F4 1°; N1-C2-C5-C6 91°; C2-C5-C6-C7 -34° | 0.7
3: N1-C2-C3-F4 -1°; N1-C2-C5-C6 -1°; C2-C5-C6-C7 95° | 4.8
4: N1-C2-C3-F4 -2°; N1-C2-C5-C6 82°; C2-C5-C6-C7 92° | 7.2
5: N1-C2-C3-F4 3°; N1-C2-C5-C6 -87°; C2-C5-C6-C7 93° | 8.7